## Bond strengths, computed (isolated molecules, 298.15 K, some bonds left out, ±0.5 kcal/mol)

### CNc1nnno1

bond: radicals formed | bond dissociation enthalpy (kcal/mol)
C-N: [CH3] (methyl radical) + [NH]c1nnno1 | 84.7
C-H: [CH2]Nc1nnno1 + [H] (hydrogen atom) | 95.1
N-H: C[N]c1nnno1 + [H] (hydrogen atom) | 98.9

### CS(=O)(=O)OCOc1ccccc1

C-S: [CH3] (methyl radical) + O=[S](=O)OCOc1ccccc1 | 80.1
O-S: C[S](=O)=O + [O]COc1ccccc1 | 80.7
C-O: CS([O])(=O)=O + [CH2]Oc1ccccc1 | 90.6
C-O: [CH2]OS(C)(=O)=O + [O]c1ccccc1 (phenoxy radical) | 72.2
C-O: CS(=O)(=O)OC[O] + [c]1ccccc1 (phenyl radical) | 102.7
C-H: [CH2]S(=O)(=O)OCOc1ccccc1 + [H] (hydrogen atom) | 105.2
C-H: CS(=O)(=O)O[CH]Oc1ccccc1 + [H] (hydrogen atom) | 100.4
C-H: CS(=O)(=O)OCOc1[c]cccc1 + [H] (hydrogen atom) | 114.9
C-H: CS(=O)(=O)OCOc1c[c]ccc1 + [H] (hydrogen atom) | 112.9
C-H: CS(=O)(=O)OCOc1cc[c]cc1 + [H] (hydrogen atom) | 113.8

### C#CCC(=O)CC(=O)CC=C

C-C: [C]#C + [CH2]C(=O)CC(=O)CC=C | 118.5
C-C: C#C[CH2] + C=CCC(=O)C[C]=O | 72.9
C-C: C#CC[C]=O + [CH2]C(=O)CC=C | 79.2
C-C: C#CCC([CH2])=O + C=CC[C]=O | 77.3
C-C: C#CCC(=O)C[C]=O + [CH2]C=C (allyl radical) | 69.8
C-C: C#CCC(=O)CC([CH2])=O + [CH]=C (vinyl radical) | 94.7
C-H: [C]#CCC(=O)CC(=O)CC=C + [H] (hydrogen atom) | 133.4
C-H: C#C[CH]C(=O)CC(=O)CC=C + [H] (hydrogen atom) | 84.9
C-H: C#CCC(=O)[CH]C(=O)CC=C + [H] (hydrogen atom) | 93.0
C-H: C#CCC(=O)CC(=O)[CH]C=C + [H] (hydrogen atom) | 80.7
C-H: C#CCC(=O)CC(=O)C[C]=C + [H] (hydrogen atom) | 108.9
C-H: [CH]=CCC(=O)CC(=O)CC#C + [H] (hydrogen atom) | 111.1

### O=C(COC(F)(F)F)CC(O)CCl

C-C: O=[C]CC(O)CCl + [CH2]OC(F)(F)F | 82.6
C-O: [CH2]C(=O)CC(O)CCl + [O]C(F)(F)F | 89.0
C-O: [O]CC(=O)CC(O)CCl + F[C](F)F | 103.0
C-F: O=C(CO[C](F)F)CC(O)CCl + [F] (fluorine atom) | 128.1
C-C: O=[C]COC(F)(F)F + [CH2]C(O)CCl | 87.0
C-C: [CH2]C(=O)COC(F)(F)F + O[CH]CCl | 79.9
C-O: O=C(C[CH]CCl)COC(F)(F)F + [OH] (hydroxyl radical) | 96.3
C-C: O=C(C[CH]O)COC(F)(F)F + [CH2]Cl | 85.6
C-Cl: [CH2]C(O)CC(=O)COC(F)(F)F + [Cl] (chlorine atom) | 85.5
C-H: O=C([CH]OC(F)(F)F)CC(O)CCl + [H] (hydrogen atom) | 89.7
C-H: O=C([CH]C(O)CCl)COC(F)(F)F + [H] (hydrogen atom) | 93.8
C-H: O=C(COC(F)(F)F)C[C](O)CCl + [H] (hydrogen atom) | 91.8
O-H: [O]C(CCl)CC(=O)COC(F)(F)F + [H] (hydrogen atom) | 109.0
C-H: O=C(COC(F)(F)F)CC(O)[CH]Cl + [H] (hydrogen atom) | 99.1